**Calculated conformers (gas phase, atoms numbered as in the SMILES, hydrogens last, from a machine-learned potential, ±0.4 kJ/mol)**

C=C(OP(C)C)[C@]1(F)C[C@@H](C/C=N\O)SN1C(F)(F)F:

| conformer | shape | relative energy (kJ/mol) |
| --- | --- | --- |
| 1 | C1-C2-O3-P4 -4°; C2-O3-P4-C5 177°; C1-C2-C7-F8 4°; C9-C10-C11-C12 -178°; C10-C11-C12-N13 76° | 0.00 |
| 2 | C1-C2-O3-P4 -82°; C2-O3-P4-C5 -133°; C1-C2-C7-F8 3°; C9-C10-C11-C12 -179°; C10-C11-C12-N13 76° | 0.06 |
| 3 | C1-C2-O3-P4 -8°; C2-O3-P4-C5 -82°; C1-C2-C7-F8 5°; C9-C10-C11-C12 -55°; C10-C11-C12-N13 -73° | 0.51 |
| 4 | C1-C2-O3-P4 3°; C2-O3-P4-C5 -87°; C1-C2-C7-F8 1°; C9-C10-C11-C12 -180°; C10-C11-C12-N13 76° | 7.82 |
| 5 | C1-C2-O3-P4 -23°; C2-O3-P4-C5 -157°; C1-C2-C7-F8 -15°; C9-C10-C11-C12 175°; C10-C11-C12-N13 76° | 8.84 |

C=C(S)[C@H]1CC[C@H](C)[C@H]2NCN[C@H](C(C)(C)C)[C@@H]21:

| conformer | shape | relative energy (kJ/mol) |
| --- | --- | --- |
| 1 | C1-C2-S3-H21 2°; C1-C2-C4-C5 -97°; N12-C13-C14-C15 -89°; C2 on C4 equatorial; C8 on C7 equatorial; N10 on C9 equatorial; C13 on C18 equatorial; C7 on C9 equatorial; C14 on C13 axial; C4 on C18 equatorial | 0.00 |
| 2 | C1-C2-S3-H21 -6°; C1-C2-C4-C5 93°; N12-C13-C14-C15 -89°; C2 on C4 equatorial; C8 on C7 equatorial; N10 on C9 equatorial; C13 on C18 equatorial; C7 on C9 equatorial; C14 on C13 axial; C4 on C18 equatorial | 2.54 |
| 3 | C1-C2-S3-H21 -6°; C1-C2-C4-C5 96°; N12-C13-C14-C15 -179°; C2 on C4 equatorial; C8 on C7 equatorial; N10 on C9 equatorial; C13 on C18 equatorial; C7 on C9 equatorial; C14 on C13 axial; C4 on C18 equatorial | 14.47 |
| 4 | C1-C2-S3-H21 1°; C1-C2-C4-C5 -106°; N12-C13-C14-C15 30° | 25.41 |

C=C(S)[C@H]1CC[C@H](C)[C@@H]2NCN[C@@H](C(C)(C)C)[C@@H]21:

| conformer | shape | relative energy (kJ/mol) |
| --- | --- | --- |
| 1 | C1-C2-S3-H21 4°; C1-C2-C4-C5 117°; N12-C13-C14-C15 80°; C2 on C4 equatorial; C8 on C7 equatorial; N10 on C9 axial; C13 on C18 equatorial; C7 on C9 equatorial; C14 on C13 axial; C4 on C18 axial | 0.00 |
| 2 | C1-C2-S3-H21 13°; C1-C2-C4-C5 133°; N12-C13-C14-C15 -169° | 4.67 |
| 3 | C1-C2-S3-H21 152°; C1-C2-C4-C5 -63°; N12-C13-C14-C15 77°; C2 on C4 equatorial; C8 on C7 equatorial; N10 on C9 axial; C13 on C18 equatorial; C7 on C9 equatorial; C14 on C13 axial; C4 on C18 axial | 4.75 |
| 4 | C1-C2-S3-H21 0°; C1-C2-C4-C5 -53°; N12-C13-C14-C15 -51° | 8.82 |
| 5 | C1-C2-S3-H21 -1°; C1-C2-C4-C5 -53°; N12-C13-C14-C15 70° | 17.13 |

C=C(S)[C@H]1CCC[C@H](S(C)(=O)=O)[C@@H](CN)C1:

| conformer | shape | relative energy (kJ/mol) |
| --- | --- | --- |
| 1 | C1-C2-S3-H19 -152°; C1-C2-C4-C5 -100°; C7-C8-S9-C10 53°; C8-C13-C14-N15 63°; C13-C14-N15-H34 -165° | 0.00 |
| 2 | C1-C2-S3-H19 -7°; C1-C2-C4-C5 -25°; C7-C8-S9-C10 106°; C8-C13-C14-N15 -48°; C13-C14-N15-H34 -60°; hydrogen bond N15-H···O11 2.29 Å | 2.31 |
| 3 | C1-C2-S3-H19 4°; C1-C2-C4-C5 119°; C7-C8-S9-C10 160°; C8-C13-C14-N15 -172°; C13-C14-N15-H34 168° | 3.61 |
| 4 | C1-C2-S3-H19 -3°; C1-C2-C4-C5 117°; C7-C8-S9-C10 44°; C8-C13-C14-N15 59°; C13-C14-N15-H34 151°; hydrogen bond N15-H···O11 2.21 Å | 5.74 |
| 5 | C1-C2-S3-H19 -157°; C1-C2-C4-C5 109°; C7-C8-S9-C10 50°; C8-C13-C14-N15 49°; C13-C14-N15-H34 148° | 6.36 |

C=C(S)[C@H]1CCC[C@@H](S(C)(=O)=O)[C@@H](CN)C1:

| conformer | shape | relative energy (kJ/mol) |
| --- | --- | --- |
| 1 | C1-C2-S3-H19 2°; C1-C2-C4-C5 117°; C7-C8-S9-C10 -178°; C8-C13-C14-N15 -83°; C13-C14-N15-H34 -149°; hydrogen bond N15-H···O12 2.11 Å | 0.00 |
| 2 | C1-C2-S3-H19 -159°; C1-C2-C4-C5 115°; C7-C8-S9-C10 -176°; C8-C13-C14-N15 57°; C13-C14-N15-H34 -88°; hydrogen bond N15-H···O11 2.22 Å | 0.59 |
| 3 | C1-C2-S3-H19 -152°; C1-C2-C4-C5 -98°; C7-C8-S9-C10 -176°; C8-C13-C14-N15 58°; C13-C14-N15-H34 156°; hydrogen bond N15-H···O12 2.23 Å | 1.59 |
| 4 | C1-C2-S3-H19 -4°; C1-C2-C4-C5 108°; C7-C8-S9-C10 -146°; C8-C13-C14-N15 -57°; C13-C14-N15-H34 -180° | 6.88 |
| 5 | C1-C2-S3-H19 149°; C1-C2-C4-C5 116°; C7-C8-S9-C10 -70°; C8-C13-C14-N15 -180°; C13-C14-N15-H34 -81° | 8.41 |

C=C(S)[C@H]1c2ncnnc2[C@H](NC(C)=O)C[C@@H]1C=O:

| conformer | shape | relative energy (kJ/mol) |
| --- | --- | --- |
| 1 | C1-C2-S3-H22 -126°; C1-C2-C4-C5 134°; C10-C11-N12-C13 163°; C11-N12-C13-C14 -172°; C16-C17-C18-O19 -112° | 0.00 |
| 2 | C1-C2-S3-H22 5°; C1-C2-C4-C5 129°; C10-C11-N12-C13 163°; C11-N12-C13-C14 -171°; C16-C17-C18-O19 -116° | 2.87 |
| 3 | C1-C2-S3-H22 144°; C1-C2-C4-C5 -19°; C10-C11-N12-C13 160°; C11-N12-C13-C14 -169°; C16-C17-C18-O19 -125° | 6.90 |
| 4 | C1-C2-S3-H22 -154°; C1-C2-C4-C5 -47°; C10-C11-N12-C13 163°; C11-N12-C13-C14 -170°; C16-C17-C18-O19 -121° | 8.64 |
| 5 | C1-C2-S3-H22 -9°; C1-C2-C4-C5 -20°; C10-C11-N12-C13 161°; C11-N12-C13-C14 -173°; C16-C17-C18-O19 -124° | 9.33 |